**Bonds broken and formed, computed (gas phase, 298.15 K, bond dissociation enthalpies in kJ/mol, ±1.9 kJ/mol)**

CCCOC(=O)CS + hydrogen ([H][H]) -> O=C(O)CS + propane (CCC); broken O-C in CCCOC(=O)CS 376.8, H-H in hydrogen ([H][H]) 435.4; formed O-H in O=C(O)CS 457.6, C-H in propane (CCC) 424.1; ΔH 812.2 - 881.7 = -69.5 kJ/mol